## Conformers, computed (gas phase, atoms numbered as in the SMILES, hydrogens last, machine-learned potential, ±0.4 kJ/mol)

### NC[Si@](CC(=O)Cl)(CC(F)(F)F)c1nnsc1[N+](=O)[O-]

| conformer | shape | ΔE (kJ/mol) |
| --- | --- | --- |
| 1 | H21-N1-C2-Si3 157°; N1-C2-Si3-C4 -61°; C2-Si3-C4-C5 80°; Si3-C4-C5-O6 61°; C2-Si3-C8-C9 57° | 0.0 |
| 2 | H21-N1-C2-Si3 -173°; N1-C2-Si3-C4 -97°; C2-Si3-C4-C5 61°; Si3-C4-C5-O6 -25°; C2-Si3-C8-C9 70°; hydrogen bond N1-H···O6 2.29 Å | 1.6 |
| 3 | H21-N1-C2-Si3 161°; N1-C2-Si3-C4 41°; C2-Si3-C4-C5 55°; Si3-C4-C5-O6 -45°; C2-Si3-C8-C9 -166° | 2.2 |
| 4 | H21-N1-C2-Si3 -150°; N1-C2-Si3-C4 76°; C2-Si3-C4-C5 -42°; Si3-C4-C5-O6 91°; C2-Si3-C8-C9 -163° | 2.3 |
| 5 | H21-N1-C2-Si3 82°; N1-C2-Si3-C4 51°; C2-Si3-C4-C5 70°; Si3-C4-C5-O6 -78°; C2-Si3-C8-C9 56° | 3.3 |

### NC[Si](CCl)(CCl)N1CCC[C@H](C[C@@H](Br)c2nnsn2)C1

| conformer | shape | ΔE (kJ/mol) |
| --- | --- | --- |
| 1 | H22-N1-C2-Si3 148°; N1-C2-Si3-C4 158°; C2-Si3-C4-Cl5 54°; C2-Si3-C6-Cl7 -166°; C2-Si3-N8-C9 -140°; Si3 on N8 equatorial; C13 on C12 equatorial | 0.0 |
| 2 | H22-N1-C2-Si3 -179°; N1-C2-Si3-C4 58°; C2-Si3-C4-Cl5 72°; C2-Si3-C6-Cl7 70°; C2-Si3-N8-C9 -29°; Si3 on N8 equatorial; C13 on C12 equatorial | 10.5 |
| 3 | H22-N1-C2-Si3 -61°; N1-C2-Si3-C4 178°; C2-Si3-C4-Cl5 -61°; C2-Si3-C6-Cl7 67°; C2-Si3-N8-C9 35°; Si3 on N8 equatorial; C13 on C12 equatorial | 13.3 |
| 4 | H22-N1-C2-Si3 77°; N1-C2-Si3-C4 -41°; C2-Si3-C4-Cl5 -57°; C2-Si3-C6-Cl7 68°; C2-Si3-N8-C9 -153°; Si3 on N8 equatorial; C13 on C12 equatorial | 17.0 |
| 5 | H22-N1-C2-Si3 -179°; N1-C2-Si3-C4 -176°; C2-Si3-C4-Cl5 -22°; C2-Si3-C6-Cl7 66°; C2-Si3-N8-C9 -61°; Si3 on N8 equatorial; C13 on C12 equatorial | 18.8 |